Computed reaction enthalpies from bond strengths (gas phase, 298.15 K, bond dissociation enthalpies in kcal/mol, machine-learned potential, ±0.5 kcal/mol)

NCC1CCC1CN + hydrogen chloride, Cl → NCC1CCC1CCl + ammonia, N
Broken: C-N in NCC1CCC1CN 86.1, Cl-H in hydrogen chloride, Cl 103.0
Formed: C-Cl in NCC1CCC1CCl 84.9, N-H in ammonia, N 107.2
ΔH = 189.1 - 192.1 = -3.0 kcal/mol

formylcyclobutane, O=CC1CCC1 + chlorine, ClCl → hydrogen chloride, Cl + O=CC1CCC1Cl
Broken: H-C in formylcyclobutane, O=CC1CCC1 99.9, Cl-Cl in chlorine, ClCl 57.8
Formed: H-Cl in hydrogen chloride, Cl 103.0, C-Cl in O=CC1CCC1Cl 86.1
ΔH = 157.7 - 189.1 = -31.4 kcal/mol

nitrocyclobutane, O=[N+]([O-])C1CCC1 + hydrogen bromide, Br → bromocyclobutane, BrC1CCC1 + O=[NH+][O-]
Broken: C-N in nitrocyclobutane, O=[N+]([O-])C1CCC1 64.2, Br-H in hydrogen bromide, Br 87.2
Formed: C-Br in bromocyclobutane, BrC1CCC1 73.0, N-H in O=[NH+][O-] 70.4
ΔH = 151.4 - 143.4 = 8.0 kcal/mol